Bond lengths and angles, computed (gas phase, atoms numbered as in the SMILES, hydrogens last)

**COc1ccc([P@@H]Cc2ccc(C)cc2)cc1**

bond     length (Å)
C1-O2    1.414
O2-C3    1.358
C3:C4    1.396
C4:C5    1.383
C5:C6    1.401
C6-P7    1.818
P7-C8    1.869
C8-C9    1.496
C9:C10   1.394
C10:C11  1.391
C11:C12  1.393
C12-C13  1.502
C12:C14  1.396
C14:C15  1.389
C6:C16   1.393
C16:C17  1.393
C17:C3   1.392
C15:C9   1.396
C1-H18   1.091
C1-H19   1.091
C1-H20   1.085
C4-H21   1.080
C5-H22   1.083
P7-H23   1.413
C8-H24   1.092
C8-H25   1.091
C10-H26  1.083
C11-H27  1.083
C13-H28  1.089
C13-H29  1.089
C13-H30  1.091
C14-H31  1.083
C15-H32  1.083
C16-H33  1.082
C17-H34  1.079

angle       value (degrees)
C1-O2-C3    116.9
O2-C3-C4    115.7
O2-C3-C17   124.4
C4-C3-C17   119.9
C3-C4-C5    119.9
C4-C5-C6    121.3
C5-C6-P7    118.5
C5-C6-C16   118.0
P7-C6-C16   123.6
C6-P7-C8    101.0
P7-C8-C9    115.1
C8-C9-C10   121.1
C8-C9-C15   120.8
C10-C9-C15  118.1

**COc1ccc([P@@H]Cc2ccc(Cl)cc2)cc1**

bond      length (Å)
C1-O2     1.415
O2-C3     1.357
C3:C4     1.392
C4:C5     1.394
C5:C6     1.393
C6-P7     1.817
P7-C8     1.869
C8-C9     1.495
C9:C10    1.396
C10:C11   1.389
C11:C12   1.389
C12-Cl13  1.733
C12:C14   1.387
C14:C15   1.390
C6:C16    1.403
C16:C17   1.382
C17:C3    1.397
C15:C9    1.395
C1-H18    1.085
C1-H19    1.091
C1-H20    1.091
C4-H21    1.079
C5-H22    1.083
P7-H23    1.413
C8-H24    1.091
C8-H25    1.091
C10-H26   1.083
C11-H27   1.080
C14-H28   1.080
C15-H29   1.082
C16-H30   1.082
C17-H31   1.081

angle       value (degrees)
C1-O2-C3    117.0
O2-C3-C4    124.4
O2-C3-C17   115.7
C4-C3-C17   119.9
C3-C4-C5    119.3
C4-C5-C6    121.7
C5-C6-P7    118.5
C5-C6-C16   118.0
P7-C6-C16   123.6
C6-P7-C8    101.1
P7-C8-C9    115.1
C8-C9-C10   120.7
C8-C9-C15   120.8
C10-C9-C15  118.3

**COc1ccc([P@@H]Cc2cccs2)cc1**

bond     length (Å)
C1-O2    1.415
O2-C3    1.358
C3:C4    1.393
C4:C5    1.393
C5:C6    1.394
C6-P7    1.816
P7-C8    1.873
C8-C9    1.488
C9:C10   1.368
C10:C11  1.423
C11:C12  1.364
C12:S13  1.715
C6:C14   1.401
C14:C15  1.384
C15:C3   1.396
S13:C9   1.723
C1-H16   1.091
C1-H17   1.085
C1-H18   1.091
C4-H19   1.079
C5-H20   1.082
P7-H21   1.413
C8-H22   1.091
C8-H23   1.091
C10-H24  1.080
C11-H25  1.079
C12-H26  1.077
C14-H27  1.083
C15-H28  1.081

angle       value (degrees)
C1-O2-C3    116.9
O2-C3-C4    124.3
O2-C3-C15   115.8
C4-C3-C15   119.9
C3-C4-C5    119.5
C4-C5-C6    121.5
C5-C6-P7    123.4
C5-C6-C14   118.0
P7-C6-C14   118.6
C6-P7-C8    100.8
P7-C8-C9    115.8
C8-C9-C10   127.7
C8-C9-S13   121.5
C10-C9-S13  110.5